**Bond lengths and angles, calculated (isolated molecules, atoms numbered as in the SMILES, hydrogens last)**

**C[C@]12CC[C@H](N)[C@H]1O[C@@H](Br)[C@H]2COC(F)(F)F**

bond,length (Å)
C1-C2,1.525
C2-C3,1.544
C3-C4,1.528
C4-C5,1.526
C5-N6,1.459
C5-C7,1.532
C7-O8,1.441
O8-C9,1.370
C9-Br10,2.014
C9-C11,1.524
C11-C12,1.504
C12-O13,1.440
O13-C14,1.338
C14-F15,1.340
C14-F16,1.336
C14-F17,1.320
C7-C2,1.548
C11-C2,1.538

angle,value (degrees)
C1-C2-C3,110.3
C1-C2-C7,111.8
C1-C2-C11,111.1
C3-C2-C7,104.1
C3-C2-C11,116.5
C7-C2-C11,102.4
C2-C3-C4,103.4
C3-C4-C5,103.0
C4-C5-N6,112.5
C4-C5-C7,103.5
N6-C5-C7,111.2
C5-C7-O8,113.4
C5-C7-C2,107.5
O8-C7-C2,107.3

**C[C@]12CC[C@H](N)[C@@H]1O[C@@H](Br)[C@H]2COC(F)(F)F**

bond,length (Å)
C1-C2,1.528
C2-C3,1.528
C3-C4,1.564
C4-C5,1.565
C5-N6,1.460
C5-C7,1.512
C7-O8,1.420
O8-C9,1.391
C9-Br10,1.994
C9-C11,1.572
C11-C12,1.512
C12-O13,1.442
O13-C14,1.336
C14-F15,1.341
C14-F16,1.338
C14-F17,1.321
C7-C2,1.514
C11-C2,1.544

angle,value (degrees)
C1-C2-C3,110.4
C1-C2-C7,114.7
C1-C2-C11,107.7
C3-C2-C7,98.6
C3-C2-C11,126.3
C7-C2-C11,98.3
C2-C3-C4,102.1
C3-C4-C5,108.4
C4-C5-N6,111.8
C4-C5-C7,99.2
N6-C5-C7,112.5
C5-C7-O8,122.9
C5-C7-C2,108.0
O8-C7-C2,104.7